**Computed enthalpies of homolysis (isolated molecules, 298.15 K, ±0.02 eV)**

**C#CCCC(=O)OC(=O)CCC(C)=O**

| bond | radicals formed | enthalpy of homolysis (eV) |
| --- | --- | --- |
| C-H | [C]#CCCC(=O)OC(=O)CCC(C)=O + hydrogen atom ([H]) | 5.785 |
| C-C | [C]#C + [CH2]CC(=O)OC(=O)CCC(C)=O | 5.410 |
| C-H | C#CCCC(=O)OC(=O)CCC([CH2])=O + hydrogen atom ([H]) | 4.196 |
| C-H | C#CCCC(=O)OC(=O)[CH]CC(C)=O + hydrogen atom ([H]) | 4.157 |
| C-H | C#CC[CH]C(=O)OC(=O)CCC(C)=O + hydrogen atom ([H]) | 4.088 |
| C-H | C#CCCC(=O)OC(=O)C[CH]C(C)=O + hydrogen atom ([H]) | 4.084 |
| C-C | C#CCCC(=O)O[C]=O + [CH2]CC(C)=O | 3.983 |
| C-O | C#CCCC([O])=O + CC(=O)CC[C]=O | 3.980 |
| C-O | C#CCC[C]=O + CC(=O)CCC([O])=O | 3.947 |
| C-C | C#CC[CH2] + CC(=O)CCC(=O)O[C]=O | 3.941 |
| C-H | C#C[CH]CC(=O)OC(=O)CCC(C)=O + hydrogen atom ([H]) | 3.891 |
| C-C | C#CCCC(=O)OC(=O)CC[C]=O + methyl radical ([CH3]) | 3.746 |
| C-C | C#CCCC(=O)OC(=O)C[CH2] + acetyl radical (C[C]=O) | 3.727 |
| C-C | C#CCCC(=O)OC([CH2])=O + [CH2]C(C)=O | 3.547 |
| C-C | C#C[CH2] + [CH2]C(=O)OC(=O)CCC(C)=O | 3.184 |

**C#CCCC(=O)OC(=O)CCCl**

| bond | radicals formed | enthalpy of homolysis (eV) |
| --- | --- | --- |
| C-H | [C]#CCCC(=O)OC(=O)CCCl + hydrogen atom ([H]) | 5.793 |
| C-C | [C]#C + [CH2]CC(=O)OC(=O)CCCl | 5.408 |
| C-H | C#CCCC(=O)OC(=O)C[CH]Cl + hydrogen atom ([H]) | 4.257 |
| C-H | C#CCCC(=O)OC(=O)[CH]CCl + hydrogen atom ([H]) | 4.110 |
| C-H | C#CC[CH]C(=O)OC(=O)CCCl + hydrogen atom ([H]) | 4.071 |
| C-C | C#CC[CH2] + O=[C]OC(=O)CCCl | 3.937 |
| C-O | C#CCC[C]=O + [O]C(=O)CCCl | 3.927 |
| C-O | C#CCCC([O])=O + O=[C]CCCl | 3.919 |
| C-H | C#C[CH]CC(=O)OC(=O)CCCl + hydrogen atom ([H]) | 3.899 |
| C-C | C#CCCC(=O)O[C]=O + [CH2]CCl | 3.841 |
| C-Cl | C#CCCC(=O)OC(=O)C[CH2] + chlorine atom ([Cl]) | 3.645 |
| C-C | C#CCCC(=O)OC([CH2])=O + [CH2]Cl | 3.611 |
| C-C | C#C[CH2] + [CH2]C(=O)OC(=O)CCCl | 3.197 |

**C#CCCC(=O)OC(=O)Cc1ccncc1**

| bond | radicals formed | enthalpy of homolysis (eV) |
| --- | --- | --- |
| C-H | [C]#CCCC(=O)OC(=O)Cc1ccncc1 + hydrogen atom ([H]) | 5.792 |
| C-C | [C]#C + [CH2]CC(=O)OC(=O)Cc1ccncc1 | 5.420 |
| C-H | C#CCCC(=O)OC(=O)Cc1[c]cncc1 + hydrogen atom ([H]) | 4.913 |
| C-H | C#CCCC(=O)OC(=O)Cc1c[c]ncc1 + hydrogen atom ([H]) | 4.672 |
| C-C | C#CCCC(=O)OC([CH2])=O + [c]1ccncc1 | 4.261 |
| C-H | C#CC[CH]C(=O)OC(=O)Cc1ccncc1 + hydrogen atom ([H]) | 4.161 |
| C-C | C#CC[CH2] + O=[C]OC(=O)Cc1ccncc1 | 4.018 |
| C-O | C#CCCC([O])=O + O=[C]Cc1ccncc1 | 3.979 |
| C-O | C#CCC[C]=O + [O]C(=O)Cc1ccncc1 | 3.967 |
| C-H | C#C[CH]CC(=O)OC(=O)Cc1ccncc1 + hydrogen atom ([H]) | 3.891 |
| C-H | C#CCCC(=O)OC(=O)[CH]c1ccncc1 + hydrogen atom ([H]) | 3.773 |
| C-C | C#CCCC(=O)O[C]=O + [CH2]c1ccncc1 | 3.413 |
| C-C | C#C[CH2] + [CH2]C(=O)OC(=O)Cc1ccncc1 | 3.270 |

**C=C(C)CC(=O)OC(=O)CCC#N**

| bond | radicals formed | enthalpy of homolysis (eV) |
| --- | --- | --- |
| C-C | [CH2]CC(=O)OC(=O)CC(=C)C + [C]#N | 5.163 |
| C-H | [CH]=C(C)CC(=O)OC(=O)CCC#N + hydrogen atom ([H]) | 4.849 |
| C-C | C=[C]CC(=O)OC(=O)CCC#N + methyl radical ([CH3]) | 4.319 |
| C-H | C=C(C)CC(=O)OC(=O)[CH]CC#N + hydrogen atom ([H]) | 4.148 |
| C-C | C=[C]C + [CH2]C(=O)OC(=O)CCC#N | 4.079 |
| C-H | C=C(C)CC(=O)OC(=O)C[CH]C#N + hydrogen atom ([H]) | 4.063 |
| C-O | C=C(C)C[C]=O + N#CCCC([O])=O | 3.952 |
| C-O | C=C(C)CC([O])=O + N#CCC[C]=O | 3.917 |
| C-C | C=C(C)CC(=O)O[C]=O + [CH2]CC#N | 3.915 |
| C-H | [CH2]C(=C)CC(=O)OC(=O)CCC#N + hydrogen atom ([H]) | 3.880 |
| C-H | C=C(C)[CH]C(=O)OC(=O)CCC#N + hydrogen atom ([H]) | 3.587 |
| C-C | [CH2]C(=O)OC(=O)CC(=C)C + [CH2]C#N | 3.390 |
| C-C | [CH2]C(=C)C + N#CCCC(=O)O[C]=O | 3.356 |

**C=C(C)CC(=O)OC(C)=O**

| bond | radicals formed | enthalpy of homolysis (eV) |
| --- | --- | --- |
| C-H | [CH]=C(C)CC(=O)OC(C)=O + hydrogen atom ([H]) | 4.848 |
| C-C | C=[C]CC(=O)OC(C)=O + methyl radical ([CH3]) | 4.331 |
| C-H | [CH2]C(=O)OC(=O)CC(=C)C + hydrogen atom ([H]) | 4.234 |
| C-C | C=[C]C + [CH2]C(=O)OC(C)=O | 4.056 |
| C-C | C=C(C)CC(=O)O[C]=O + methyl radical ([CH3]) | 3.927 |
| C-O | C=C(C)CC([O])=O + acetyl radical (C[C]=O) | 3.879 |
| C-O | C=C(C)C[C]=O + CC([O])=O | 3.851 |
| C-H | [CH2]C(=C)CC(=O)OC(C)=O + hydrogen atom ([H]) | 3.850 |
| C-H | C=C(C)[CH]C(=O)OC(C)=O + hydrogen atom ([H]) | 3.592 |
| C-C | [CH2]C(=C)C + CC(=O)O[C]=O | 3.297 |

**C=CCC(=O)OC(=O)CC(C)(C)C**

| bond | radicals formed | enthalpy of homolysis (eV) |
| --- | --- | --- |
| C-H | [CH]=CCC(=O)OC(=O)CC(C)(C)C + hydrogen atom ([H]) | 4.854 |
| C-H | C=[C]CC(=O)OC(=O)CC(C)(C)C + hydrogen atom ([H]) | 4.695 |
| C-H | [CH2]C(C)(C)CC(=O)OC(=O)CC=C + hydrogen atom ([H]) | 4.449 |
| C-C | vinyl radical ([CH]=C) + [CH2]C(=O)OC(=O)CC(C)(C)C | 4.153 |
| C-H | C=CCC(=O)OC(=O)[CH]C(C)(C)C + hydrogen atom ([H]) | 4.061 |
| C-C | C=CCC(=O)O[C]=O + [CH2]C(C)(C)C | 3.922 |
| C-O | C=CCC([O])=O + CC(C)(C)C[C]=O | 3.888 |
| C-O | C=CC[C]=O + CC(C)(C)CC([O])=O | 3.867 |
| C-C | C=CCC(=O)OC(=O)C[C](C)C + methyl radical ([CH3]) | 3.761 |
| C-C | [CH2]C(=O)OC(=O)CC=C + tert-butyl radical (C[C](C)C) | 3.601 |
| C-H | C=C[CH]C(=O)OC(=O)CC(C)(C)C + hydrogen atom ([H]) | 3.535 |
| C-C | allyl radical ([CH2]C=C) + CC(C)(C)CC(=O)O[C]=O | 3.239 |

**C=CCC(=O)OC(=O)Cc1ccc(C#N)cc1**

| bond | radicals formed | enthalpy of homolysis (eV) |
| --- | --- | --- |
| C-C | C=CCC(=O)OC(=O)Cc1cc[c]cc1 + [C]#N | 5.788 |
| C-H | C=CCC(=O)OC(=O)Cc1c[c]c(C#N)cc1 + hydrogen atom ([H]) | 4.969 |
| C-H | C=CCC(=O)OC(=O)Cc1[c]cc(C#N)cc1 + hydrogen atom ([H]) | 4.951 |
| C-H | [CH]=CCC(=O)OC(=O)Cc1ccc(C#N)cc1 + hydrogen atom ([H]) | 4.843 |
| C-H | C=[C]CC(=O)OC(=O)Cc1ccc(C#N)cc1 + hydrogen atom ([H]) | 4.734 |
| C-C | [CH2]C(=O)OC(=O)CC=C + N#Cc1cc[c]cc1 | 4.333 |
| C-C | vinyl radical ([CH]=C) + [CH2]C(=O)OC(=O)Cc1ccc(C#N)cc1 | 4.213 |
| C-O | C=CC[C]=O + N#Cc1ccc(CC([O])=O)cc1 | 3.976 |
| C-O | C=CCC([O])=O + N#Cc1ccc(C[C]=O)cc1 | 3.973 |
| C-H | C=CCC(=O)OC(=O)[CH]c1ccc(C#N)cc1 + hydrogen atom ([H]) | 3.746 |
| C-H | C=C[CH]C(=O)OC(=O)Cc1ccc(C#N)cc1 + hydrogen atom ([H]) | 3.610 |
| C-C | C=CCC(=O)O[C]=O + [CH2]c1ccc(C#N)cc1 | 3.358 |
| C-C | allyl radical ([CH2]C=C) + N#Cc1ccc(CC(=O)O[C]=O)cc1 | 3.349 |

**C=CCC(=O)OC(C)=O**

| bond | radicals formed | enthalpy of homolysis (eV) |
| --- | --- | --- |
| C-H | [CH]=CCC(=O)OC(C)=O + hydrogen atom ([H]) | 4.853 |
| C-H | C=[C]CC(=O)OC(C)=O + hydrogen atom ([H]) | 4.718 |
| C-H | [CH2]C(=O)OC(=O)CC=C + hydrogen atom ([H]) | 4.279 |
| C-C | vinyl radical ([CH]=C) + [CH2]C(=O)OC(C)=O | 4.159 |
| C-C | C=CCC(=O)O[C]=O + methyl radical ([CH3]) | 3.953 |
| C-O | C=CCC([O])=O + acetyl radical (C[C]=O) | 3.916 |
| C-O | C=CC[C]=O + CC([O])=O | 3.885 |
| C-H | C=C[CH]C(=O)OC(C)=O + hydrogen atom ([H]) | 3.546 |
| C-C | allyl radical ([CH2]C=C) + CC(=O)O[C]=O | 3.251 |